## Computed geometry (gas phase, Å, at the energy minimum)

### C[C@H]1SC[C@H]2CCCC[C@H]21, C9H16S

26
C[C@H]1SC[C@H]2CCCC[C@H]21
C 1.9070 2.1583 -0.9626
C 1.7986 0.7698 -0.3596
S 1.9674 0.8386 1.4647
C 0.7939 -0.5221 1.7587
C 0.4849 -1.1350 0.3898
C -0.8126 -1.9424 0.3672
C -2.0551 -1.0610 0.4579
C -2.0241 0.0335 -0.6022
C -0.7625 0.8829 -0.4820
C 0.4904 0.0207 -0.6173
H 1.1459 2.8236 -0.5597
H 2.8818 2.5943 -0.7481
H 1.7927 2.1079 -2.0467
H 2.6191 0.1561 -0.7360
H 1.2400 -1.2525 2.4300
H -0.1013 -0.1213 2.2310
H 1.3172 -1.7975 0.1357
H -0.8510 -2.5059 -0.5692
H -0.8043 -2.6777 1.1747
H -2.1187 -0.6002 1.4469
H -2.9488 -1.6759 0.3441
H -2.0528 -0.4271 -1.5949
H -2.9100 0.6646 -0.5212
H -0.7608 1.6576 -1.2498
H -0.7528 1.3974 0.4834
H 0.5160 -0.3866 -1.6346

Rotational constants (GHz): 1.888, 0.960, 0.755

### C[C@H]1SC[C@@H]2CCCC[C@H]21, C9H16S

26
C[C@H]1SC[C@@H]2CCCC[C@H]21
C 0.1316 2.5247 -1.0916
C 1.1700 1.4792 -0.7129
S 2.0379 1.9398 0.8373
C 1.2920 0.6065 1.8348
C 0.1319 0.0662 1.0141
C -0.3317 -1.3255 1.4226
C -1.4155 -1.8310 0.4728
C -0.9430 -1.8004 -0.9783
C -0.4812 -0.4017 -1.3832
C 0.6093 0.0811 -0.4360
H -0.6617 2.5796 -0.3470
H 0.5939 3.5082 -1.1541
H -0.3134 2.2953 -2.0611
H 1.9271 1.4261 -1.4954
H 0.9773 1.0152 2.7925
H 2.0323 -0.1745 2.0109
H -0.7124 0.7594 1.1023
H 0.5268 -2.0044 1.3881
H -0.6953 -1.3219 2.4519
H -1.7147 -2.8429 0.7492
H -2.3033 -1.1995 0.5736
H -1.7411 -2.1387 -1.6404
H -0.1115 -2.5012 -1.0996
H -1.3328 0.2825 -1.3383
H -0.1226 -0.4002 -2.4147
H 1.4502 -0.6217 -0.4973

Rotational constants (GHz): 1.965, 0.902, 0.690

### C[C@H]1SC[C@H]2CCCC[C@H]2[C@@H]1C(F)(F)F, C11H17F3S

32
C[C@H]1SC[C@H]2CCCC[C@H]2[C@@H]1C(F)(F)F
C 1.0408 -0.7943 -3.3760
C 0.2371 -0.6068 -2.0941
S 0.1189 -2.2675 -1.3614
C -0.6321 -1.9057 0.2558
C -1.1564 -0.4789 0.3274
C -1.9439 -0.2357 1.6200
C -1.0614 -0.1987 2.8624
C 0.0298 0.8521 2.7049
C 0.8443 0.6005 1.4424
C -0.0335 0.5604 0.1885
C 0.8473 0.3607 -1.0745
C 1.1489 1.7134 -1.6947
F 1.4666 2.6334 -0.7713
F 0.0969 2.1977 -2.3736
F 2.1809 1.6700 -2.5464
H 0.6100 -1.6065 -3.9603
H 2.0768 -1.0448 -3.1524
H 1.0236 0.1065 -3.9839
H -0.7641 -0.2672 -2.3576
H 0.1074 -2.0956 1.0314
H -1.4517 -2.6098 0.3943
H -1.8547 -0.3470 -0.5025
H -2.4600 0.7247 1.5299
H -2.7166 -1.0008 1.7185
H -0.6032 -1.1773 3.0273
H -1.6718 0.0118 3.7414
H 0.6847 0.8613 3.5769
H -0.4309 1.8426 2.6423
H 1.6065 1.3702 1.3221
H 1.3754 -0.3523 1.5345
H -0.5321 1.5309 0.1038
H 1.8164 -0.0476 -0.7750

Rotational constants (GHz): 0.725, 0.467, 0.327

### C[C@H]1SC[C@H]2CCCC[C@@H]2[C@H]1C(F)(F)F, C11H17F3S

32
C[C@H]1SC[C@H]2CCCC[C@@H]2[C@H]1C(F)(F)F
C 1.0150 2.8097 -0.4205
C 1.8256 1.5182 -0.4316
S 2.4636 1.0958 1.2093
C 0.9138 0.5698 1.9577
C 0.2243 -0.5470 1.1882
C -1.0110 -0.9955 1.9699
C -1.7467 -2.1362 1.2841
C -2.1233 -1.7326 -0.1322
C -0.8987 -1.2964 -0.9272
C -0.1495 -0.1423 -0.2490
C 1.1004 0.3010 -1.0383
C 0.7953 0.5566 -2.5105
F 1.7565 1.2800 -3.1050
F 0.7064 -0.5833 -3.2095
F -0.3548 1.2221 -2.6982
H 1.6199 3.6119 -0.0041
H 0.7132 3.0910 -1.4285
H 0.1147 2.7199 0.1848
H 2.7330 1.6840 -1.0110
H 1.1730 0.2306 2.9608
H 0.2436 1.4253 2.0666
H 0.9210 -1.3915 1.1226
H -1.6886 -0.1413 2.0760
H -0.7080 -1.2841 2.9788
H -2.6334 -2.4130 1.8561
H -1.0996 -3.0174 1.2505
H -2.6193 -2.5554 -0.6487
H -2.8391 -0.9059 -0.0934
H -1.2103 -1.0124 -1.9293
H -0.2150 -2.1447 -1.0370
H -0.8357 0.7103 -0.1886
H 1.8138 -0.5272 -1.0428

Rotational constants (GHz): 0.660, 0.505, 0.329

### C[C@H]1SC[C@@H]2CCCC[C@H]2[C@H]1C(F)(F)F, C11H17F3S

32
C[C@H]1SC[C@@H]2CCCC[C@H]2[C@H]1C(F)(F)F
C 1.8540 0.1399 -3.2114
C 1.0080 0.4586 -1.9846
S -0.6562 0.9249 -2.5172
C -1.2085 1.5455 -0.9171
C -1.1012 0.5344 0.2181
C -1.5726 1.2048 1.5115
C -1.4886 0.2788 2.7173
C -0.0716 -0.2524 2.8832
C 0.3878 -0.9509 1.6099
C 0.3263 -0.0071 0.4064
C 0.9872 -0.5924 -0.8640
C 0.4514 -1.9662 -1.2528
F 0.8183 -2.3348 -2.4862
F -0.8791 -2.0733 -1.1975
F 0.9443 -2.9065 -0.4252
H 1.3557 -0.5535 -3.8824
H 2.8059 -0.3006 -2.9142
H 2.0537 1.0601 -3.7571
H 1.4349 1.3492 -1.5133
H -0.6292 2.4410 -0.6745
H -2.2467 1.8504 -1.0496
H -1.7679 -0.3018 -0.0022
H -2.5952 1.5634 1.3755
H -0.9507 2.0883 1.6945
H -1.8100 0.8053 3.6169
H -2.1734 -0.5624 2.5777
H -0.0177 -0.9420 3.7266
H 0.6038 0.5791 3.1071
H -0.2530 -1.8173 1.4323
H 1.4045 -1.3308 1.7272
H 0.9524 0.8617 0.6538
H 2.0335 -0.7931 -0.6088

Rotational constants (GHz): 0.763, 0.481, 0.357

### C[C@H]1SCC[C@H](C(F)(F)F)[C@]1(F)S(N)(=O)=O, C7H11F4NO2S2

27
C[C@H]1SCC[C@H](C(F)(F)F)[C@]1(F)S(N)(=O)=O
C -1.4738 -1.5819 -1.7949
C -1.1706 -0.7549 -0.5479
S -1.7521 -1.7583 0.8504
C -1.1953 -0.7554 2.2405
C 0.2881 -0.4483 2.1368
C 0.6585 0.3951 0.9072
C 0.1193 1.8181 1.0359
F -1.1804 1.9388 0.7581
F 0.2907 2.2611 2.2886
F 0.7748 2.6815 0.2483
C 0.3094 -0.3795 -0.3864
F 1.0816 -1.5201 -0.3266
S 0.8747 0.4557 -1.9233
N 2.3258 1.0794 -1.5047
O 1.1348 -0.5574 -2.8895
O -0.0600 1.5063 -2.1603
H -1.3648 -0.9891 -2.6984
H -2.5031 -1.9325 -1.7371
H -0.8130 -2.4430 -1.8592
H -1.7370 0.1727 -0.5773
H -1.7959 0.1493 2.3195
H -1.3886 -1.3620 3.1239
H 0.8418 -1.3828 2.0721
H 0.6260 0.0779 3.0278
H 1.7422 0.5137 0.8946
H 3.0576 0.7339 -2.1066
H 2.3095 2.0818 -1.3917

Rotational constants (GHz): 0.558, 0.498, 0.336